**Bond dissociation enthalpies, computed (isolated molecules, 298.15 K, some bonds left out, ±2 kJ/mol)**

Cc1ccc(CC(=O)OP(=O)(O)O)cc1:

bond: radicals formed | bond dissociation enthalpy (kJ/mol)
- C-H: Cc1ccc([CH]C(=O)OP(=O)(O)O)cc1 + [H] | 347.2
- C-C: [CH2]c1ccc(C)cc1 + O=[C]OP(=O)(O)O | 350.2
- C-H: [CH2]c1ccc(CC(=O)OP(=O)(O)O)cc1 + [H] | 375.0
- C-C: Cc1cc[c]cc1 + [CH2]C(=O)OP(=O)(O)O | 414.2
- C-O: Cc1ccc(C[C]=O)cc1 + [O]P(=O)(O)O | 426.2
- C-C: [CH3] + O=C(Cc1cc[c]cc1)OP(=O)(O)O | 434.1
- O-P: Cc1ccc(CC([O])=O)cc1 + O=[P](O)O | 463.0
- C-H: Cc1[c]cc(CC(=O)OP(=O)(O)O)cc1 + [H] | 471.9
- C-H: Cc1c[c]c(CC(=O)OP(=O)(O)O)cc1 + [H] | 474.0
- O-H: Cc1ccc(CC(=O)OP([O])(=O)O)cc1 + [H] | 486.4
- O-P: Cc1ccc(CC(=O)O[P](=O)O)cc1 + [OH] | 516.8

NC(=O)CC(=O)OP(=O)(O)O:

- C-C: N[C]=O + [CH2]C(=O)OP(=O)(O)O | 349.9
- C-C: [CH2]C(N)=O + O=[C]OP(=O)(O)O | 389.6
- C-H: NC(=O)[CH]C(=O)OP(=O)(O)O + [H] | 401.0
- C-O: NC(=O)C[C]=O + [O]P(=O)(O)O | 428.6
- C-N: [NH2] + O=[C]CC(=O)OP(=O)(O)O | 431.0
- O-P: NC(=O)CC([O])=O + O=[P](O)O | 470.4
- N-H: [NH]C(=O)CC(=O)OP(=O)(O)O + [H] | 483.1
- O-H: NC(=O)CC(=O)OP([O])(=O)O + [H] | 491.2
- O-P: NC(=O)CC(=O)O[P](=O)O + [OH] | 522.5

NCC(=O)OP(=O)(O)O:

- C-H: N[CH]C(=O)OP(=O)(O)O + [H] | 325.1
- C-N: [NH2] + [CH2]C(=O)OP(=O)(O)O | 344.1
- C-C: [CH2]N + O=[C]OP(=O)(O)O | 373.9
- C-O: NC[C]=O + [O]P(=O)(O)O | 422.4
- N-H: [NH]CC(=O)OP(=O)(O)O + [H] | 425.7
- O-H: NCC(=O)OP([O])(=O)O + [H] | 475.8
- O-P: NCC(=O)O[P](=O)O + [OH] | 517.1

O=C(CC(F)(F)F)OP(=O)(O)O:

- C-C: [CH2]C(=O)OP(=O)(O)O + F[C](F)F | 383.5
- C-C: O=[C]OP(=O)(O)O + [CH2]C(F)(F)F | 391.5
- C-O: O=[C]CC(F)(F)F + [O]P(=O)(O)O | 418.8
- C-H: O=C([CH]C(F)(F)F)OP(=O)(O)O + [H] | 419.8
- O-P: [O]C(=O)CC(F)(F)F + O=[P](O)O | 464.2
- O-H: [O]P(=O)(O)OC(=O)CC(F)(F)F + [H] | 489.8
- O-P: O=C(CC(F)(F)F)O[P](=O)O + [OH] | 520.9
- C-F: O=C(C[C](F)F)OP(=O)(O)O + [F] | 528.8

O=C(CC(F)F)OP(=O)(O)O:

- C-C: [CH2]C(=O)OP(=O)(O)O + F[CH]F | 373.2
- C-C: O=[C]OP(=O)(O)O + [CH2]C(F)F | 400.4
- C-H: O=C([CH]C(F)F)OP(=O)(O)O + [H] | 412.4
- C-O: O=[C]CC(F)F + [O]P(=O)(O)O | 425.3
- C-H: O=C(C[C](F)F)OP(=O)(O)O + [H] | 431.0
- O-P: [O]C(=O)CC(F)F + O=[P](O)O | 466.0
- O-H: [O]P(=O)(O)OC(=O)CC(F)F + [H] | 490.6
- C-F: O=C(C[CH]F)OP(=O)(O)O + [F] | 504.9
- O-P: O=C(CC(F)F)O[P](=O)O + [OH] | 518.7

O=C(CC1CCC1)OP(=O)(O)O:

- C-C: [CH2]C(=O)OP(=O)(O)O + [CH]1CCC1 | 365.8
- C-H: O=C([CH]C1CCC1)OP(=O)(O)O + [H] | 387.9
- C-C: O=[C]OP(=O)(O)O + [CH2]C1CCC1 | 402.2
- C-H: O=C(C[C]1CCC1)OP(=O)(O)O + [H] | 411.5
- C-H: O=C(CC1C[CH]C1)OP(=O)(O)O + [H] | 419.5
- C-H: O=C(CC1[CH]CC1)OP(=O)(O)O + [H] | 420.8
- C-O: O=[C]CC1CCC1 + [O]P(=O)(O)O | 426.4
- O-P: [O]C(=O)CC1CCC1 + O=[P](O)O | 463.4
- O-H: [O]P(=O)(O)OC(=O)CC1CCC1 + [H] | 485.6
- O-P: O=C(CC1CCC1)O[P](=O)O + [OH] | 516.5

O=C(CCCO)OP(=O)(O)O:

- C-C: [CH2]C(=O)OP(=O)(O)O + [CH2]CO | 372.3
- C-C: [CH2]CC(=O)OP(=O)(O)O + [CH2]O | 374.3
- C-H: O=C([CH]CCO)OP(=O)(O)O + [H] | 402.2
- C-H: O=C(CC[CH]O)OP(=O)(O)O + [H] | 404.6
- C-O: [CH2]CCC(=O)OP(=O)(O)O + [OH] | 405.7
- C-C: O=[C]OP(=O)(O)O + [CH2]CCO | 416.1
- C-H: O=C(C[CH]CO)OP(=O)(O)O + [H] | 416.8
- C-O: O=[C]CCCO + [O]P(=O)(O)O | 434.3
- O-H: [O]CCCC(=O)OP(=O)(O)O + [H] | 447.2
- O-P: [O]C(=O)CCCO + O=[P](O)O | 471.5
- O-H: [O]P(=O)(O)OC(=O)CCCO + [H] | 490.7
- O-P: O=C(CCCO)O[P](=O)O + [OH] | 520.7

O=C(CCCl)OP(=O)(O)O:

- C-Cl: [CH2]CC(=O)OP(=O)(O)O + [Cl] | 349.6
- C-C: [CH2]C(=O)OP(=O)(O)O + [CH2]Cl | 350.3
- C-C: O=[C]OP(=O)(O)O + [CH2]CCl | 396.4
- C-H: O=C([CH]CCl)OP(=O)(O)O + [H] | 397.5
- C-H: O=C(C[CH]Cl)OP(=O)(O)O + [H] | 412.9
- C-O: O=[C]CCCl + [O]P(=O)(O)O | 423.9
- O-P: [O]C(=O)CCCl + O=[P](O)O | 464.9
- O-H: [O]P(=O)(O)OC(=O)CCCl + [H] | 488.4
- O-P: O=C(CCCl)O[P](=O)O + [OH] | 517.9